Isomers, computed (isolated molecules, 298.15 K)

C8H9BrO3 (±0.02 eV)

isomer: enthalpy above the lowest of these (eV)
O=C(O)CC[C@H](Br)c1ccco1: 0.000
COC(=O)C[C@H](Br)c1ccco1: 0.524

C7H17N3O (±0.009 eV)

CCN[C@]1(NN)CC[C@@H]1CO: 0.000
CCN[C@]1(NN)CC[C@H]1CO: 0.048

C15H14O2 (±0.03 eV)

Cc1ccc(-c2cccc(CC(=O)O)c2)cc1: 0.000
Cc1cccc(C(=O)OCc2ccccc2)c1: 0.484
COc1ccc(-c2ccc(C(C)=O)cc2)cc1: 1.090
COc1ccc(/C=C\Oc2ccccc2)cc1: 2.191
C(=C/[C@H]1C[C@@H]1c1ccco1)/Oc1ccccc1: 3.307